Bonds broken and formed, calculated (isolated molecules, 298.15 K, bond dissociation enthalpies in kJ/mol, from a machine-learned potential, ±2 kJ/mol)

CCN(C(=O)O)c1ccc(F)cc1 + hydrogen chloride (Cl) → Fc1ccc(Cl)cc1 + CCNC(=O)O: ΔH 9.1 kJ/mol
  broken: C-N in CCN(C(=O)O)c1ccc(F)cc1 436.6, Cl-H in hydrogen chloride (Cl) 431.1
  formed: C-Cl in Fc1ccc(Cl)cc1 405.7, N-H in CCNC(=O)O 452.9